**Reaction energies (calculated, gas phase, 298.15 K, ±3 kJ/mol)**

reaction,reaction enthalpy (kJ/mol),ΔG (kJ/mol)
CC(C)CCCC(=O)O + CO = COC(=O)CCCC(C)C + O,-20.0,-14.6
CC(C)CCCC(=O)O = CCCC(C)C + O=C=O,-26.0,-71.3
CC(C)CCCC(=O)O + CN = CNC(=O)CCCC(C)C + O,-25.2,-23.0
CC(C)CCCC(=O)O + C = CC(=O)O + CCCC(C)C,12.0,0.2
CC(C)CCCC(=O)O + C = CCC(=O)O + CCC(C)C,11.4,0.8
CC(C)CCCC(=O)O + ClCl = CC(C)CC(Cl)CC(=O)O + Cl,-130.2,-127.0
CC(C)CCCC(=O)O + ClCl = CC(C)CCC(Cl)C(=O)O + Cl,-107.8,-104.3
CC(C)CCCC(C)(C)C + C = CC(C)C + CCCC(C)(C)C,9.5,2.8
CC(C)CCCC(C)(C)C + C = CC + CC(C)CCCC(C)C,20.2,16.0
CC(C)CCCC(C)(C)C + ClCl = CC(C)CCC(Cl)C(C)(C)C + Cl,-130.7,-124.9
CC(C)CCCC(C)(C)C + ClCl = CC(C)C(Cl)CCC(C)(C)C + Cl,-132.2,-127.9
CC(C)CCCC(C)C + C = CC + CCCCCC(C)C,16.6,9.5
CC(C)CCCC(C)C + ClCl = CC(C)CCCC(C)CCl + Cl,-122.5,-120.2
CC(C)CCCC(C)C + ClCl = CC(C)CCC(Cl)C(C)C + Cl,-134.1,-131.9
CC(C)CCCC(F)(F)F + C = CC(F)(F)F + CCCC(C)C,10.2,3.4
CC(C)CCCC(F)(F)F + ClCl = CC(C)CC(Cl)CC(F)(F)F + Cl,-121.1,-116.4
CC(C)CCCC(F)(F)F + ClCl = CC(C)(Cl)CCCC(F)(F)F + Cl,-139.7,-134.5
CC(C)CCCC(F)(F)F + C = CCC + CCCCC(F)(F)F,16.7,8.0